**Reaction energies, calculated (gas phase, 298.15 K, from a machine-learned potential, ±0.03 eV)**

reaction: heat of reaction (eV) | ΔG (eV)
- COC(=O)c1ccc(C2CC2)cn1 + hydrogen, [H][H] -> COC(=O)c1ccc(C(C)C)cn1: -1.637 | -1.288
- COC(=O)c1ccc(C2CC2)cn1 + nitric acid, O[N+](=O)[O-] -> COC(=O)c1ncc(C2CC2)cc1[N+](=O)[O-] + water, O: -1.039 | -0.959
- COC(=O)c1ccc(C2CC2)cn1 + chlorine, ClCl -> COC(=O)c1ncc(C2CC2)cc1Cl + hydrogen chloride, Cl: -1.095 | -1.060
- COC(=O)c1ccc(C2CC2)cn1 + chlorine, ClCl -> COC(=O)c1ccc(C2(Cl)CC2)cn1 + hydrogen chloride, Cl: -1.228 | -1.191